Vibrations of CC(C)c1cnccc1S(C)(=O)=O, C9H13NO2S, calculated (isolated molecules, harmonic)

Harmonic vibrations (cm^-1): 19, 79, 96, 134, 154, 198, 226, 236, 257, 258, 265, 313, 330, 342, 399, 445, 512, 533, 535, 583, 597, 697, 757, 781, 800, 861, 913, 937, 955, 974, 975, 979, 1002, 1057, 1086, 1110, 1143, 1168, 1190, 1220, 1230, 1253, 1322, 1342, 1355, 1375, 1388, 1405, 1425, 1442, 1459, 1463, 1492, 1497, 1507, 1513, 1520, 1597, 1623, 3035, 3037, 3060, 3101, 3111, 3114, 3126, 3130, 3165, 3176, 3177, 3187, 3222
Zero-point energy: 556 kJ/mol
Entropy at 298.15 K (vibrations below 60 cm^-1 counted as 60): 470.1 J/(mol K)
Rotational constants (GHz): 0.912, 0.689, 0.474